A relaxed molecule: calculated positions (Å); atoms in the order of the SMILES, hydrogens last

23
C7H10F2O3S
C 0.09 -2.76 -1.20
S 0.97 -1.25 -1.03
O 1.84 -1.08 -2.15
O 1.51 -1.19 0.31
C -0.32 0.00 -1.13
C 0.30 1.40 -1.17
C 0.49 1.78 0.31
C -0.68 1.14 1.05
C -0.35 0.72 2.46
F -1.46 0.32 3.12
F 0.15 1.80 3.13
C -1.11 -0.04 0.18
O -1.93 -0.88 0.46
H -0.70 -2.80 -0.46
H -0.30 -2.82 -2.21
H 0.82 -3.55 -1.03
H -0.94 -0.26 -1.98
H -0.42 2.07 -1.64
H 1.22 1.43 -1.74
H 1.43 1.35 0.68
H 0.53 2.85 0.46
H -1.54 1.82 1.11
H 0.39 -0.08 2.50

SMILES: CS(=O)(=O)[C@@H]1CC[C@H](C(F)F)C1=O